Calculated positions (Å), relaxed positions (Å), forces (eV/Å, ±0.009) and work on the way back, half of force times distance (eV), distorted molecules. Atoms in the order of the SMILES, hydrogens last

# C/C(=C/[Si](C)(C)C)OC(F)(F)F

atom x y z x0 y0 z0 Fx Fy Fz work
C1 2.95 -0.41 0.60 2.95 -0.41 0.60 0.00 -0.03 0.08 0.00
C2 1.50 -0.32 0.29 1.50 -0.32 0.29 -0.61 0.54 1.30 0.00
C3 0.59 0.49 0.84 0.59 0.49 0.84 0.17 0.00 0.05 0.00
Si4 -1.23 0.54 0.41 -1.23 0.54 0.41 -0.24 0.02 -0.07 0.00
C5 -2.03 -1.09 0.84 -2.03 -1.09 0.84 0.08 0.00 0.00 0.00
C6 -1.45 0.92 -1.40 -1.45 0.92 -1.40 0.05 -0.01 0.00 0.00
C7 -1.98 1.91 1.43 -1.98 1.91 1.43 0.05 0.01 0.02 0.00
O8 0.99 -1.26 -0.63 0.99 -1.26 -0.63 1.06 1.26 2.14 0.00
C9 1.80 -1.31 -1.63 1.64 -1.44 -1.80 -5.37 -5.11 -6.50 1.31
F10 1.98 -0.28 -2.37 1.98 -0.28 -2.37 1.44 2.05 0.54 0.00
F11 0.83 -2.08 -2.62 0.83 -2.08 -2.62 1.19 1.01 1.28 0.00
F12 2.75 -2.16 -1.67 2.75 -2.16 -1.67 2.10 0.22 1.20 0.00
H13 3.57 -0.16 -0.26 3.57 -0.16 -0.26 0.10 0.05 0.01 0.00
H14 3.21 -1.42 0.92 3.21 -1.42 0.92 0.02 -0.02 0.02 0.00
H15 3.19 0.28 1.40 3.19 0.28 1.40 0.00 -0.01 -0.06 0.00
H16 0.99 1.15 1.61 0.99 1.15 1.61 -0.01 0.05 -0.02 0.00
H17 -1.92 -1.31 1.90 -1.92 -1.31 1.90 -0.01 -0.01 0.02 0.00
H18 -1.58 -1.90 0.27 -1.58 -1.90 0.27 -0.02 -0.01 -0.01 0.00
H19 -3.10 -1.06 0.61 -3.10 -1.06 0.61 0.01 0.01 -0.01 0.00
H20 -0.95 1.85 -1.67 -0.95 1.85 -1.67 -0.01 0.01 0.00 0.00
H21 -2.51 1.03 -1.64 -2.51 1.03 -1.64 0.02 0.00 0.03 0.00
H22 -1.04 0.12 -2.03 -1.04 0.12 -2.03 0.01 -0.02 0.00 0.00
H23 -3.04 2.01 1.23 -3.04 2.01 1.23 0.00 -0.01 -0.01 0.00
H24 -1.51 2.87 1.22 -1.51 2.87 1.22 -0.01 -0.01 0.00 0.00
H25 -1.87 1.72 2.50 -1.87 1.72 2.50 0.00 0.00 0.00 0.00

Sum of the work: 1.31 eV. Energy above the relaxed shape: 1.53 eV

# Cl/N=C\C=C/[C@H]1CO1

atom x y z x0 y0 z0 Fx Fy Fz work
Cl1 2.37 1.56 -3.05 2.18 1.62 -3.15 0.61 0.68 -0.09 -0.03
N2 2.09 2.09 -1.35 2.05 2.02 -1.47 -0.13 -0.59 -2.47 0.17
C3 1.27 1.23 -0.90 1.33 1.22 -0.77 0.41 -0.44 3.16 0.22
C4 0.74 -0.10 -1.27 0.62 0.02 -1.17 -2.10 -0.26 2.75 0.25
C5 -0.02 -0.71 -0.22 -0.16 -0.70 -0.35 -0.89 -2.72 -7.02 0.50
C6 -0.37 -0.38 1.10 -0.46 -0.41 1.06 -7.25 -8.40 -2.83 0.51
C7 -1.93 -0.83 1.57 -1.77 -0.77 1.62 7.21 0.12 -1.48 0.54
O8 -0.53 -1.47 1.92 -0.62 -1.57 1.89 -1.71 -0.88 -0.07 0.12
H9 1.15 1.52 0.18 1.29 1.53 0.27 -0.46 -0.55 -0.94 -0.08
H10 0.73 -0.57 -2.26 0.74 -0.30 -2.20 0.29 0.59 0.70 0.10
H11 -0.68 -1.71 -0.70 -0.64 -1.59 -0.73 2.20 2.63 1.79 0.17
H12 0.01 0.36 1.45 0.08 0.39 1.55 4.31 9.09 4.80 0.53
H13 -2.10 -0.48 2.49 -2.15 -0.22 2.46 -1.75 1.62 2.55 0.22
H14 -2.54 -1.34 0.90 -2.50 -1.23 0.97 -0.74 -0.89 -0.84 -0.09

Sum of the work: 3.14 eV. Energy above the relaxed shape: 3.30 eV